Geometry, calculated (isolated molecules, Å, at the energy minimum):

O=[N+]([O-])c1cnn(CCc2cc(B(O)O)ccc2/C=N/O)n1, C11H12BN5O5:

Rotational constants (GHz): 0.316, 0.234, 0.173

34
O=[N+]([O-])c1cnn(CCc2cc(B(O)O)ccc2/C=N/O)n1 C11H12BN5O5
O -2.8361 -3.9751 1.2167
H 1.8521 -2.9526 0.6001
N -1.9135 -3.0962 0.6383
O 0.9180 2.0701 3.4745
C 2.0449 0.9209 1.8524
C -0.5081 -0.8522 -0.7936
C 1.0937 -2.1735 0.6199
H 1.1878 -1.9156 -1.5026
N 1.8584 2.0680 2.7022
H -2.6551 2.3892 -0.9152
O -0.9844 3.9253 -2.0646
O 2.6843 2.9641 2.5674
N 2.8210 -0.4786 0.3559
H -0.1163 -2.9666 -0.9359
B -0.1707 2.8382 -2.0038
C -0.0210 0.3287 -1.3492
C -2.5689 0.3287 -0.3359
C -2.0539 1.4915 -0.8848
H -2.3054 -4.7543 1.3964
H 0.9872 0.2966 -1.7506
C 0.4160 -2.0379 -0.7430
C -0.7565 1.5156 -1.4024
N 1.2307 -0.1269 1.9011
H -3.5446 -1.8722 0.5890
C -1.8139 -0.8485 -0.2667
H 0.3682 -2.3813 1.3992
C 3.0389 0.7183 0.8998
H -0.5350 4.6880 -2.4341
C -2.4896 -1.9907 0.3514
O 1.1082 2.9661 -2.4657
H -3.5762 0.3231 0.0601
H 3.8579 1.3483 0.6087
H 1.6347 2.1718 -2.3822
N 1.7475 -0.9302 0.9972

O=[N+]([O-])c1cnn(CCc2cc(B(O)O)ccc2/C=N\O)n1, C11H12BN5O5:

Rotational constants (GHz): 0.349, 0.210, 0.164

34
O=[N+]([O-])c1cnn(CCc2cc(B(O)O)ccc2/C=N\O)n1 C11H12BN5O5
N -1.8266 -0.7923 2.3329
C 0.3055 -1.8622 1.8642
B -1.0705 2.8899 -1.0768
C -2.8072 -1.3185 0.4449
H 0.3094 -2.3172 2.8523
H 0.7601 1.9296 -2.8844
C 1.1869 -0.6129 1.8362
C 1.8306 0.4447 -1.7778
C 0.0178 1.7811 -0.8779
H 0.6126 -2.5962 1.1244
C 1.9707 -0.2316 -0.5620
N -1.0714 -1.5369 1.5318
N -1.6049 -1.8777 0.3790
H -3.8014 -0.0938 2.0357
H -1.8015 4.2063 -2.2904
H 2.2039 -0.9143 2.0854
C -2.9620 -0.6422 1.6518
C 0.1806 1.1070 0.3336
O -4.8357 -0.8782 -0.4403
O -2.0052 3.2173 -0.1354
H 2.4778 0.1874 -2.6010
H 0.8483 0.0592 2.6241
H 5.4682 -0.5228 -1.7704
C 1.1278 0.1012 0.5107
H 2.6632 -2.1910 0.1818
O 4.5558 -0.3055 -1.5662
H -1.9484 2.6981 0.6661
N 4.1476 -1.4235 -0.8376
O -3.4499 -2.0848 -1.6096
C 0.8637 1.4258 -1.9336
C 2.9491 -1.3222 -0.3977
O -1.0913 3.5620 -2.2580
N -3.7639 -1.4439 -0.6246
H -0.4398 1.3582 1.1887

O=[N+]([O-])c1cnn[nH]1, C2H2N4O2:

Rotational constants (GHz): 5.682, 1.719, 1.320

10
O=[N+]([O-])c1cnn[nH]1 C2H2N4O2
N -0.6134 0.5939 1.8392
N -0.3501 -0.4580 1.0664
H 0.2761 2.0270 -0.8731
C 0.0519 -0.0523 -0.1509
O 0.7530 -0.5333 -2.2467
C 0.0295 1.3146 -0.1094
N -0.3856 1.6721 1.1322
N 0.3952 -0.9872 -1.1743
O 0.2987 -2.1746 -0.8830
H -0.4553 -1.4022 1.3996

O=[N+]([O-])c1cnnc(CCc2ccccc2)c1, C12H11N3O2:

Rotational constants (GHz): 0.654, 0.405, 0.300

28
O=[N+]([O-])c1cnnc(CCc2ccccc2)c1 C12H11N3O2
C -1.7986 -0.2912 -0.2864
H 1.4998 0.8803 -0.0884
H -0.0816 0.1457 -3.1669
O 1.6392 2.7583 1.4733
C 1.4051 0.1596 0.7095
H -1.9763 -1.0349 0.4805
C 1.2381 -1.7647 -0.9242
C -0.7324 0.3716 -2.3307
C -2.4090 0.9563 -0.1979
C -1.3384 1.6197 -2.2459
O 1.3790 2.2435 3.5665
H -1.1587 2.3591 -3.0136
C 1.2917 -1.2150 0.4686
H 1.7757 -1.0986 -1.6000
H -0.2173 -2.3072 -2.4139
N 1.1229 -1.7099 2.7256
H 1.1952 -0.1484 4.0610
N 1.4709 1.9618 2.3822
H -2.6482 2.8863 -1.1078
C 1.2269 -0.4180 3.0170
N 1.1529 -2.1043 1.4530
H -0.7199 -2.6392 -0.7589
H -3.0628 1.1773 0.6341
C 1.3699 0.5420 2.0225
C -0.2201 -1.9109 -1.3978
C -0.9522 -0.5978 -1.3511
C -2.1770 1.9164 -1.1758
H 1.7252 -2.7380 -0.9345